# Reaction enthalpies from bond strengths, calculated (isolated molecules, 298.15 K, bond dissociation enthalpies in kJ/mol, from a machine-learned potential, ±2 kJ/mol)

O=C1OC(C2CC2)CC1O + chlorine, ClCl -> O=C1OC(Cl)(C2CC2)CC1O + hydrogen chloride, Cl: ΔH -133.3 kJ/mol
  broken: C-H in O=C1OC(C2CC2)CC1O 399.2, Cl-Cl in chlorine, ClCl 242.0
  formed: C-Cl in O=C1OC(Cl)(C2CC2)CC1O 343.4, H-Cl in hydrogen chloride, Cl 431.1

OCCC1CSCS1 + ammonia, N -> NCO + CC1CSCS1: ΔH 21.1 kJ/mol
  broken: C-C in OCCC1CSCS1 361.2, N-H in ammonia, N 448.6
  formed: C-N in NCO 368.7, C-H in CC1CSCS1 420.0

CC(C)(C)c1cncc(O)c1 + chlorine, ClCl -> CC(C)(C)c1cc(O)cnc1Cl + hydrogen chloride, Cl: ΔH -113.9 kJ/mol
  broken: C-H in CC(C)(C)c1cncc(O)c1 445.6, Cl-Cl in chlorine, ClCl 242.0
  formed: C-Cl in CC(C)(C)c1cc(O)cnc1Cl 370.4, H-Cl in hydrogen chloride, Cl 431.1